Conformers, calculated (isolated molecules, atoms numbered as in the SMILES, hydrogens last, ±0.1 kcal/mol)

NC(=O)[C@@H]1C[C@@H](C(=O)O)CCC1=O:

{"conformer": "1", "shape": "H14-N1-C2-O3 2°; N1-C2-C4-C5 -178°; C5-C6-C7-O8 15°; C6-C7-O9-H20 -179°", "relative_energy_kcal_per_mol": 0.00}
{"conformer": "2", "shape": "H14-N1-C2-O3 -175°; N1-C2-C4-C5 116°; C5-C6-C7-O8 118°; C6-C7-O9-H20 179°; hydrogen bond N1-H···O13 1.91 Å", "relative_energy_kcal_per_mol": 0.06}
{"conformer": "3", "shape": "H14-N1-C2-O3 175°; N1-C2-C4-C5 -178°; C5-C6-C7-O8 116°; C6-C7-O9-H20 179°", "relative_energy_kcal_per_mol": 0.28}
{"conformer": "4", "shape": "H14-N1-C2-O3 9°; N1-C2-C4-C5 160°; C5-C6-C7-O8 7°; C6-C7-O9-H20 180°; hydrogen bond N1-H···O13 1.94 Å", "relative_energy_kcal_per_mol": 0.60}
{"conformer": "5", "shape": "H14-N1-C2-O3 171°; N1-C2-C4-C5 178°; C5-C6-C7-O8 111°; C6-C7-O9-H20 178°; hydrogen bond N1-H···O13 2.17 Å", "relative_energy_kcal_per_mol": 1.03}

C=C[C@@H]1[C@@H](C=O)CCC[C@H]1OC(F)(F)F:

{"conformer": "1", "shape": "C1-C2-C3-C4 -120°; C3-C4-C5-O6 118°; C9-C10-O11-C12 -106°; C10-O11-C12-F13 -62°; C2 on C3 equatorial; C5 on C4 equatorial; O11 on C10 equatorial", "relative_energy_kcal_per_mol": 0.00}
{"conformer": "2", "shape": "C1-C2-C3-C4 9°; C3-C4-C5-O6 -143°; C9-C10-O11-C12 -103°; C10-O11-C12-F13 177°; C2 on C3 equatorial; C5 on C4 equatorial; O11 on C10 equatorial", "relative_energy_kcal_per_mol": 0.00}
{"conformer": "3", "shape": "C1-C2-C3-C4 84°; C3-C4-C5-O6 14°; C9-C10-O11-C12 -94°; C10-O11-C12-F13 180°; C2 on C3 equatorial; C5 on C4 equatorial; O11 on C10 equatorial", "relative_energy_kcal_per_mol": 1.42}
{"conformer": "4", "shape": "C1-C2-C3-C4 89°; C3-C4-C5-O6 -136°; C9-C10-O11-C12 -95°; C10-O11-C12-F13 178°; C2 on C3 equatorial; C5 on C4 equatorial; O11 on C10 equatorial", "relative_energy_kcal_per_mol": 2.38}
{"conformer": "5", "shape": "C1-C2-C3-C4 -118°; C3-C4-C5-O6 -136°; C9-C10-O11-C12 46°; C10-O11-C12-F13 46°; C2 on C3 equatorial; C5 on C4 equatorial; O11 on C10 equatorial", "relative_energy_kcal_per_mol": 2.51}